**Isomers of C7H13N, calculated (isolated molecules, 298.15 K, from a machine-learned potential, ±0.8 kJ/mol)**

isomer: ΔH relative to the lowest isomer listed (kJ/mol)
- C1C[C@H]2C[C@H]2CCN1: 0
- C1C[C@H]2C[C@@H]2CCN1: 47